Effects of one substituent, computed (gas phase, 298.15 K, ±0.03 eV)

Bond dissociation enthalpy

substituent     molecule            product                      bond dissociation enthalpy (eV)
4-aminophenyl   NC=C=CCc1ccc(N)cc1  NC=C=C[CH]c1ccc(N)cc1 + [H]  3.393
carbamoyl       NC=C=CCC(N)=O       NC=C=C[CH]C(N)=O + [H]       3.584
methoxy         COCC=C=CN           CO[CH]C=C=CN + [H]           3.596
2-hydroxyethyl  NC=C=CCCCO          NC=C=C[CH]CCO + [H]          3.739
H               CC=C=CN             [CH2]C=C=CN + [H]            3.835

Deprotonation enthalpy

substituent      molecule                        product                            deprotonation enthalpy (eV)
formyl           C#CC(C=O)NC(=O)c1ccccc1         C#C[C-](C=O)NC(=O)c1ccccc1         14.523
acetyl           C#CC(NC(=O)c1ccccc1)C(C)=O      C#C[C-](NC(=O)c1ccccc1)C(C)=O      14.683
cyano            C#CC(C#N)NC(=O)c1ccccc1         C#C[C-](C#N)NC(=O)c1ccccc1         14.685
methoxycarbonyl  C#CC(NC(=O)c1ccccc1)C(=O)OC     C#C[C-](NC(=O)c1ccccc1)C(=O)OC     14.846
methylsulfonyl   C#CC(NC(=O)c1ccccc1)S(C)(=O)=O  C#C[C-](NC(=O)c1ccccc1)S(C)(=O)=O  14.884

substituent      molecule                            product                                 deprotonation enthalpy (eV)
formyl           C=Cc1cccc(S(=O)(=O)NCC=O)c1         C=Cc1cccc(S(=O)(=O)N[CH-]C=O)c1         14.618
acetyl           C=Cc1cccc(S(=O)(=O)NCC(C)=O)c1      C=Cc1cccc(S(=O)(=O)N[CH-]C(C)=O)c1      14.775
methylsulfonyl   C=Cc1cccc(S(=O)(=O)NCS(C)(=O)=O)c1  C=Cc1cccc(S(=O)(=O)N[CH-]S(C)(=O)=O)c1  15.170
carbamoyl        C=Cc1cccc(S(=O)(=O)NCC(N)=O)c1      C=Cc1cccc(S(=O)(=O)N[CH-]C(N)=O)c1      15.183
methoxycarbonyl  C=Cc1cccc(S(=O)(=O)NCC(=O)OC)c1     C=Cc1cccc(S(=O)(=O)N[CH-]C(=O)OC)c1     15.233